Calculated conformers (isolated molecules, atoms numbered as in the SMILES, hydrogens last, ±0.1 kcal/mol):

COc1ccc(BCc2ccco2)cc1

conformer,shape,energy above the lowest (kcal/mol)
1,C1-O2-C3-C4 0°; C5-C6-B7-C8 -3°; C6-B7-C8-C9 -87°; B7-C8-C9-C10 -77°,0.00
2,C1-O2-C3-C4 180°; C5-C6-B7-C8 5°; C6-B7-C8-C9 101°; B7-C8-C9-C10 -70°,0.06
3,C1-O2-C3-C4 179°; C5-C6-B7-C8 177°; C6-B7-C8-C9 -177°; B7-C8-C9-C10 -119°,0.33
4,C1-O2-C3-C4 179°; C5-C6-B7-C8 -180°; C6-B7-C8-C9 -61°; B7-C8-C9-C10 129°,0.73

COc1ccc(CBB(O)O)cc1

conformer,shape,energy above the lowest (kcal/mol)
1,C1-O2-C3-C4 179°; C5-C6-C7-B8 -93°; C6-C7-B8-B9 88°; C7-B8-B9-O10 -173°; B8-B9-O10-H22 2°,0.00
2,C1-O2-C3-C4 179°; C5-C6-C7-B8 -88°; C6-C7-B8-B9 -88°; C7-B8-B9-O10 -36°; B8-B9-O10-H22 -2°,2.16
3,C1-O2-C3-C4 1°; C5-C6-C7-B8 84°; C6-C7-B8-B9 94°; C7-B8-B9-O10 -27°; B8-B9-O10-H22 179°,4.16
4,C1-O2-C3-C4 0°; C5-C6-C7-B8 124°; C6-C7-B8-B9 -165°; C7-B8-B9-O10 95°; B8-B9-O10-H22 -180°,5.83

COc1ccc(CBC(C)=O)cc1

conformer,shape,energy above the lowest (kcal/mol)
1,C1-O2-C3-C4 180°; C5-C6-C7-B8 -99°; C6-C7-B8-C9 90°; C7-B8-C9-C10 -100°,0.00
2,C1-O2-C3-C4 179°; C5-C6-C7-B8 79°; C6-C7-B8-C9 94°; C7-B8-C9-C10 -94°,0.11
3,C1-O2-C3-C4 0°; C5-C6-C7-B8 98°; C6-C7-B8-C9 -91°; C7-B8-C9-C10 102°,0.14

COc1ccc(CBCC(=O)O)cc1

conformer,shape,energy above the lowest (kcal/mol)
1,C1-O2-C3-C4 0°; C5-C6-C7-B8 89°; C6-C7-B8-C9 94°; C7-B8-C9-C10 22°; B8-C9-C10-O11 -87°,0.00
2,C1-O2-C3-C4 -179°; C5-C6-C7-B8 75°; C6-C7-B8-C9 92°; C7-B8-C9-C10 -13°; B8-C9-C10-O11 62°,0.59
3,C1-O2-C3-C4 0°; C5-C6-C7-B8 85°; C6-C7-B8-C9 92°; C7-B8-C9-C10 -133°; B8-C9-C10-O11 105°,1.32
4,C1-O2-C3-C4 0°; C5-C6-C7-B8 94°; C6-C7-B8-C9 -92°; C7-B8-C9-C10 144°; B8-C9-C10-O11 83°,1.41
5,C1-O2-C3-C4 -180°; C5-C6-C7-B8 95°; C6-C7-B8-C9 -90°; C7-B8-C9-C10 -161°; B8-C9-C10-O11 97°,1.89

COc1ccc(CBc2ccco2)cc1

conformer,shape,energy above the lowest (kcal/mol)
1,C1-O2-C3-C4 -1°; C5-C6-C7-B8 87°; C6-C7-B8-C9 92°; C7-B8-C9-C10 -174°,0.00
2,C1-O2-C3-C4 -180°; C5-C6-C7-B8 -95°; C6-C7-B8-C9 -94°; C7-B8-C9-C10 177°,0.03
3,C1-O2-C3-C4 -180°; C5-C6-C7-B8 83°; C6-C7-B8-C9 100°; C7-B8-C9-C10 7°,1.10

CP(C)BCCCO

conformer,shape,energy above the lowest (kcal/mol)
1,C1-P2-B4-C5 -153°; P2-B4-C5-C6 -91°; B4-C5-C6-C7 70°; C5-C6-C7-O8 57°; C6-C7-O8-H22 63°,0.00
2,C1-P2-B4-C5 153°; P2-B4-C5-C6 -131°; B4-C5-C6-C7 59°; C5-C6-C7-O8 60°; C6-C7-O8-H22 174°,0.22
3,C1-P2-B4-C5 -33°; P2-B4-C5-C6 100°; B4-C5-C6-C7 176°; C5-C6-C7-O8 62°; C6-C7-O8-H22 -66°,0.25